## Conformers (computed, isolated molecules, atoms numbered as in the SMILES, hydrogens last, ±0.1 kcal/mol)

### CNc1cccc(N(C/C=N/O)[C@H]2CC[C@@H]3CCC[C@H]32)n1

conformer: shape | ΔE (kcal/mol)
1: C1-N2-C3-C4 17°; C6-C7-N8-C9 -179°; C7-N8-C9-C10 -77°; N8-C9-C10-N11 -123°; C10-N11-O12-H32 -180° | 0.00
2: C1-N2-C3-C4 -166°; C6-C7-N8-C9 -179°; C7-N8-C9-C10 -77°; N8-C9-C10-N11 -124°; C10-N11-O12-H32 -180° | 0.06
3: C1-N2-C3-C4 -19°; C6-C7-N8-C9 176°; C7-N8-C9-C10 -74°; N8-C9-C10-N11 -14°; C10-N11-O12-H32 -178° | 1.38
4: C1-N2-C3-C4 -167°; C6-C7-N8-C9 163°; C7-N8-C9-C10 120°; N8-C9-C10-N11 123°; C10-N11-O12-H32 -179° | 2.51
5: C1-N2-C3-C4 -18°; C6-C7-N8-C9 -2°; C7-N8-C9-C10 -76°; N8-C9-C10-N11 -8°; C10-N11-O12-H32 -178° | 2.54

### CNc1cccc(N(C/C=N/O)[C@H]2CC[C@@H]3CCC[C@@H]32)n1

1: C1-N2-C3-C4 168°; C6-C7-N8-C9 6°; C7-N8-C9-C10 -85°; N8-C9-C10-N11 -128°; C10-N11-O12-H32 -179° | 0.00
2: C1-N2-C3-C4 17°; C6-C7-N8-C9 -171°; C7-N8-C9-C10 -91°; N8-C9-C10-N11 -116°; C10-N11-O12-H32 180° | 1.25
3: C1-N2-C3-C4 -168°; C6-C7-N8-C9 160°; C7-N8-C9-C10 -74°; N8-C9-C10-N11 -121°; C10-N11-O12-H32 179° | 1.31
4: C1-N2-C3-C4 -166°; C6-C7-N8-C9 -167°; C7-N8-C9-C10 -88°; N8-C9-C10-N11 -123°; C10-N11-O12-H32 -179° | 1.55
5: C1-N2-C3-C4 168°; C6-C7-N8-C9 -165°; C7-N8-C9-C10 -90°; N8-C9-C10-N11 -125°; C10-N11-O12-H32 -179° | 1.61

### CNc1cccc(N(C/C=N\O)[C@H]2CC[C@H]3CCC[C@@H]32)n1

1: C1-N2-C3-C4 -167°; C6-C7-N8-C9 164°; C7-N8-C9-C10 95°; N8-C9-C10-N11 136°; C10-N11-O12-H32 -179° | 0.00
2: C1-N2-C3-C4 -16°; C6-C7-N8-C9 176°; C7-N8-C9-C10 -83°; N8-C9-C10-N11 -130°; C10-N11-O12-H32 180° | 0.22
3: C1-N2-C3-C4 18°; C6-C7-N8-C9 2°; C7-N8-C9-C10 74°; N8-C9-C10-N11 178°; C10-N11-O12-H32 180° | 0.30
4: C1-N2-C3-C4 -17°; C6-C7-N8-C9 15°; C7-N8-C9-C10 -84°; N8-C9-C10-N11 -180°; C10-N11-O12-H32 -180° | 0.67
5: C1-N2-C3-C4 -167°; C6-C7-N8-C9 177°; C7-N8-C9-C10 -81°; N8-C9-C10-N11 -126°; C10-N11-O12-H32 179° | 2.11

### CNc1cccc(N)c1O

1: C1-N2-C3-C4 -19°; C6-C7-N8-H18 22°; C7-C9-O10-H20 12° | 0.00
2: C1-N2-C3-C4 -18°; C6-C7-N8-H18 -76°; C7-C9-O10-H20 5° | 0.03
3: C1-N2-C3-C4 -89°; C6-C7-N8-H18 -31°; C7-C9-O10-H20 -169° | 0.20
4: C1-N2-C3-C4 17°; C6-C7-N8-H18 -35°; C7-C9-O10-H20 -89° | 3.61
5: C1-N2-C3-C4 129°; C6-C7-N8-H18 22°; C7-C9-O10-H20 10° | 3.77